Reaction energies (calculated, gas phase, 298.15 K, machine-learned potential, ±0.5 kcal/mol)

reaction: type | ΔH (kcal/mol) | ΔG (kcal/mol) | log10 K
- NC(CBr)CBr + methane (C) -> bromoethane (CCBr) + NCCBr: exchange of groups with methane | 5.8 | 3.2 | -2.4
- NC(CBr)CBr + chlorine (ClCl) -> NC(Cl)(CBr)CBr + hydrogen chloride (Cl): chlorination of a saturated carbon | -32.1 | -31.2 | 22.9
- NC(CBr)CBr + hydrogen chloride (Cl) -> NC(CCl)CBr + hydrogen bromide (Br): exchange of bromine for chlorine | 2.2 | 2.1 | -1.5
- NC(CBr)CBr -> C=C(N)CBr + hydrogen bromide (Br): loss of hydrogen bromide | 11.3 | 0.4 | -0.3
- NC(CBr)CBr + methane (C) -> bromomethane (CBr) + CC(N)CBr: exchange of groups with methane | 4.0 | 2.4 | -1.7
- NC(CBr)CBr + ammonia (N) -> NCC(N)CBr + hydrogen bromide (Br): exchange of bromine for amino | 4.9 | 5.2 | -3.8
- NC(CBr)CBr + chlorine (ClCl) -> NC(CBr)C(Cl)Br + hydrogen chloride (Cl): chlorination of a saturated carbon | -26.6 | -26.0 | 19.0
- NC(CBr)CC1CC1 + chlorine (ClCl) -> NC(CBr)C(Cl)C1CC1 + hydrogen chloride (Cl): chlorination of a saturated carbon | -31.9 | -30.6 | 22.5
- NC(CBr)CC1CC1 -> C=C(N)CC1CC1 + hydrogen bromide (Br): loss of hydrogen bromide | 11.2 | 0.8 | -0.6
- NC(CBr)CC1CC1 + ammonia (N) -> NCC(N)CC1CC1 + hydrogen bromide (Br): exchange of bromine for amino | 5.3 | 6.1 | -4.5
- NC(CBr)CC1CC1 + hydrogen chloride (Cl) -> NC(CCl)CC1CC1 + hydrogen bromide (Br): exchange of bromine for chlorine | 1.9 | 2.1 | -1.5
- NC(CBr)CC1CC1 + hydrogen ([H][H]) -> CC(C)CC(N)CBr: opening of the three-membered ring with hydrogen | -36.8 | -28.5 | 20.9
- NC(CBr)CC1CC1 + hydrogen ([H][H]) -> CCCCC(N)CBr: opening of the three-membered ring with hydrogen | -35.5 | -27.6 | 20.2
- NC(CBr)CC1CC1 + chlorine (ClCl) -> NC(Cl)(CBr)CC1CC1 + hydrogen chloride (Cl): chlorination of a saturated carbon | -35.1 | -33.8 | 24.8
- NC(CBr)CC1CC1 + methane (C) -> CC(N)CBr + methylcyclopropane (CC1CC1): exchange of groups with methane | 2.9 | 0.9 | -0.7
- NC(CBr)C[N+](=O)[O-] + chlorine (ClCl) -> NC(CBr)C(Cl)[N+](=O)[O-] + hydrogen chloride (Cl): chlorination of a saturated carbon | -24.9 | -23.8 | 17.4
- NC(CBr)C[N+](=O)[O-] + chlorine (ClCl) -> NC(C[N+](=O)[O-])C(Cl)Br + hydrogen chloride (Cl): chlorination of a saturated carbon | -26.2 | -25.2 | 18.5
- NC(CBr)C[N+](=O)[O-] + methane (C) -> CC[N+](=O)[O-] + NCCBr: exchange of groups with methane | 4.6 | 2.1 | -1.5
- NC(CBr)C[N+](=O)[O-] + 3 hydrogen ([H][H]) -> NCC(N)CBr + 2 water (O): reduction of the nitro group with hydrogen | -104.5 | -101.0 | 74.0
- NC(CBr)C[N+](=O)[O-] -> C=C(N)C[N+](=O)[O-] + hydrogen bromide (Br): loss of hydrogen bromide | 11.0 | 0.5 | -0.4
- NC(CBr)C[N+](=O)[O-] + hydrogen chloride (Cl) -> NC(CCl)C[N+](=O)[O-] + hydrogen bromide (Br): exchange of bromine for chlorine | 2.2 | 2.1 | -1.5
- NC(CBr)C[N+](=O)[O-] + ammonia (N) -> NCC(N)C[N+](=O)[O-] + hydrogen bromide (Br): exchange of bromine for amino | 3.3 | 4.3 | -3.2
- NC(CBr)C[N+](=O)[O-] + methane (C) -> CC(N)CBr + nitromethane (C[N+](=O)[O-]): exchange of groups with methane | 3.2 | 0.5 | -0.4
- NC(CC=O)CC=O + hydrogen peroxide (OO) -> NC(CC=O)CC(=O)O + water (O): oxidation of the C(=O)-H group with hydrogen peroxide | -90.0 | -87.8 | 64.4
- NC(CC=O)CC=O + methane (C) -> CC(N)CC=O + acetaldehyde (CC=O): exchange of groups with methane | 1.9 | -0.3 | 0.2
- NC(CC=O)CC=O + hydrogen ([H][H]) -> NC(CC=O)CCO: hydrogenation of the C=O bond | -16.8 | -7.4 | 5.4
- NC(CC=O)CC=O + methanol (CO) -> COC(O)CC(N)CC=O: addition of methanol to the carbonyl group | -13.6 | -0.9 | 0.6
- NC(CC=O)CC=O + methylamine (CN) -> CN=CCC(N)CC=O + water (O): imine formation with methylamine | -5.0 | -3.6 | 2.7
- NC(CC=O)CC=O + chlorine (ClCl) -> NC(Cl)(CC=O)CC=O + hydrogen chloride (Cl): chlorination of a saturated carbon | -33.4 | -32.7 | 24.0
- NC(CC=O)CC=O + hydroxylamine (NO) -> NC(CC=O)CC=NO + water (O): oxime formation | -12.8 | -11.3 | 8.2
- NC(CC=O)CC=O + water (O) -> NC(CC=O)CC(O)O: hydration of the carbonyl group | -10.2 | 1.8 | -1.3
- NC(CCl)CC1CC1 + methane (C) -> CC(N)CC1CC1 + chloromethane (CCl): exchange of groups with methane | 5.3 | 3.9 | -2.9
- NC(CCl)CC1CC1 -> C=C(N)CC1CC1 + hydrogen chloride (Cl): loss of hydrogen chloride | 9.4 | -1.3 | 1.0
- NC(CCl)CC1CC1 + chlorine (ClCl) -> NC(CCl)C(Cl)C1CC1 + hydrogen chloride (Cl): chlorination of a saturated carbon | -31.3 | -30.6 | 22.5
- NC(CCl)CC1CC1 + hydrogen ([H][H]) -> CCCCC(N)CCl: opening of the three-membered ring with hydrogen | -35.0 | -27.5 | 20.1
- NC(CCl)CC1CC1 + chlorine (ClCl) -> NC(CCl)CC1(Cl)CC1 + hydrogen chloride (Cl): chlorination of a saturated carbon | -30.6 | -29.4 | 21.6
- NC(CCl)CC1CC1 + water (O) -> NC(CO)CC1CC1 + hydrogen chloride (Cl): exchange of chlorine for hydroxyl | 5.4 | 6.2 | -4.6
- NC(CCl)CC1CC1 + hydrogen ([H][H]) -> CC(C)CC(N)CCl: opening of the three-membered ring with hydrogen | -37.0 | -29.2 | 21.4
- NC(CCl)CC1CC1 + methane (C) -> ethylcyclopropane (CCC1CC1) + NCCCl: exchange of groups with methane | 6.4 | 3.9 | -2.9
- NC(CCl)CCl + methane (C) -> CC(N)CCl + chloromethane (CCl): exchange of groups with methane | 4.1 | 2.6 | -1.9
- NC(CCl)CCl + methane (C) -> chloroethane (CCCl) + NCCCl: exchange of groups with methane | 5.5 | 3.1 | -2.3
- NC(CCl)CCl + chlorine (ClCl) -> NC(CCl)C(Cl)Cl + hydrogen chloride (Cl): chlorination of a saturated carbon | -27.4 | -26.7 | 19.6
- NC(CCl)CCl -> C=C(N)CCl + hydrogen chloride (Cl): loss of hydrogen chloride | 9.4 | -1.3 | 1.0
- NC(CCl)CCl + water (O) -> NC(CO)CCl + hydrogen chloride (Cl): exchange of chlorine for hydroxyl | 4.5 | 5.2 | -3.8
- NC(CCl)CCl + chlorine (ClCl) -> NC(Cl)(CCl)CCl + hydrogen chloride (Cl): chlorination of a saturated carbon | -32.2 | -31.4 | 23.0
- NC(CF)CC=O + methylamine (CN) -> CN=CCC(N)CF + water (O): imine formation with methylamine | -4.5 | -3.2 | 2.4
- NC(CF)CC=O + methane (C) -> CC(N)CC=O + fluoromethane (CF): exchange of groups with methane | 5.2 | 4.1 | -3.0
- NC(CF)CC=O + water (O) -> NC(CF)CC(O)O: hydration of the carbonyl group | -10.1 | 1.9 | -1.4
- NC(CF)CC=O + methane (C) -> CC(N)CF + acetaldehyde (CC=O): exchange of groups with methane | 2.3 | 0.0 | -0.0
- NC(CF)CC=O + hydroxylamine (NO) -> NC(CF)CC=NO + water (O): oxime formation | -12.2 | -11.0 | 8.1
- NC(CF)CC=O + chlorine (ClCl) -> NC(Cl)(CF)CC=O + hydrogen chloride (Cl): chlorination of a saturated carbon | -32.9 | -32.2 | 23.6
- NC(CF)CC=O + hydrogen peroxide (OO) -> NC(CF)CC(=O)O + water (O): oxidation of the C(=O)-H group with hydrogen peroxide | -89.2 | -87.8 | 64.4
- NC(CF)CC=O + hydrogen ([H][H]) -> NC(CF)CCO: hydrogenation of the C=O bond | -18.8 | -9.6 | 7.1
- NC(CF)CF + methane (C) -> CCF + NCCF: exchange of groups with methane | 4.4 | 2.2 | -1.6
- NC(CF)CF + methane (C) -> CC(N)CF + fluoromethane (CF): exchange of groups with methane | 4.8 | 3.6 | -2.6
- NC(CF)CF + chlorine (ClCl) -> NC(CF)C(F)Cl + hydrogen chloride (Cl): chlorination of a saturated carbon | -31.5 | -30.8 | 22.6
- NC(CF)CF + chlorine (ClCl) -> NC(Cl)(CF)CF + hydrogen chloride (Cl): chlorination of a saturated carbon | -32.6 | -31.7 | 23.2
- NC(CO)CC(=O)O + methylamine (CN) -> CNC(=O)CC(N)CO + water (O): condensation of the acid with methylamine | -7.0 | -6.0 | 4.4
- NC(CO)CC(=O)O -> CC(N)CO + carbon dioxide (O=C=O): loss of carbon dioxide | -6.0 | -16.7 | 12.3
- NC(CO)CC(=O)O + methane (C) -> propionic acid (CCC(=O)O) + ethanolamine (NCCO): exchange of groups with methane | 6.3 | 3.5 | -2.6
- NC(CO)CC(=O)O + methanol (CO) -> COC(=O)CC(N)CO + water (O): esterification with methanol | -4.9 | -3.7 | 2.7
- NC(CO)CC(=O)O -> C=C(N)CC(=O)O + water (O): loss of water | 5.1 | -6.3 | 4.6
- NC(CO)CC(=O)O + chlorine (ClCl) -> NC(CC(=O)O)C(O)Cl + hydrogen chloride (Cl): chlorination of a saturated carbon | -34.5 | -33.6 | 24.7
- NC(CO)CC(=O)O + methane (C) -> CC(N)CC(=O)O + methanol (CO): exchange of groups with methane | 7.1 | 4.8 | -3.5
- NC(CO)CC(=O)O + chlorine (ClCl) -> NC(Cl)(CO)CC(=O)O + hydrogen chloride (Cl): chlorination of a saturated carbon | -35.5 | -34.5 | 25.3
- NC(CO)CF -> NC(C=O)CF + hydrogen ([H][H]): loss of hydrogen from the alcohol | 20.2 | 10.9 | -8.0
- NC(CO)CF -> C=C(N)CF + water (O): loss of water | 5.1 | -6.3 | 4.6
- NC(CO)CF + methane (C) -> CCF + ethanolamine (NCCO): exchange of groups with methane | 5.1 | 2.9 | -2.1
- NC(CO)CF + methane (C) -> ethanol (CCO) + NCCF: exchange of groups with methane | 7.2 | 4.6 | -3.4
- NC(CO)CF + chlorine (ClCl) -> NC(Cl)(CO)CF + hydrogen chloride (Cl): chlorination of a saturated carbon | -34.5 | -33.7 | 24.7
- NC(CO)CF + chlorine (ClCl) -> NC(CO)C(F)Cl + hydrogen chloride (Cl): chlorination of a saturated carbon | -31.0 | -30.4 | 22.3
- NC(CS)CC1CC1 + methane (C) -> CC(N)CC1CC1 + methanethiol (CS): exchange of groups with methane | 4.4 | 2.3 | -1.7
- NC(CS)CC1CC1 + chlorine (ClCl) -> NC(CS)C(Cl)C1CC1 + hydrogen chloride (Cl): chlorination of a saturated carbon | -31.6 | -30.6 | 22.4
- NC(CS)CC1CC1 + hydrogen ([H][H]) -> CC(C)CC(N)CS: opening of the three-membered ring with hydrogen | -36.8 | -29.0 | 21.3
- NC(CS)CC1CC1 + hydrogen ([H][H]) -> CCCCC(N)CS: opening of the three-membered ring with hydrogen | -35.1 | -27.8 | 20.4
- NC(CS)CC1CC1 + methane (C) -> ethylcyclopropane (CCC1CC1) + NCCS: exchange of groups with methane | 6.4 | 4.0 | -2.9
- NC(CS)CC1CC1 + chlorine (ClCl) -> NC(CC1CC1)C(S)Cl + hydrogen chloride (Cl): chlorination of a saturated carbon | -29.0 | -28.2 | 20.6
- NC(CS)CC=O + chlorine (ClCl) -> NC(Cl)(CS)CC=O + hydrogen chloride (Cl): chlorination of a saturated carbon | -33.7 | -33.0 | 24.2
- NC(CS)CC=O + methane (C) -> CCS + NCCC=O: exchange of groups with methane | 6.5 | 4.1 | -3.0
- NC(CS)CC=O + methanol (CO) -> COC(O)CC(N)CS: addition of methanol to the carbonyl group | -11.4 | 1.8 | -1.3
- NC(CS)CC=O + hydroxylamine (NO) -> NC(CS)CC=NO + water (O): oxime formation | -12.1 | -10.6 | 7.7
- NC(CS)CC=O + hydrogen ([H][H]) -> NC(CS)CCO: hydrogenation of the C=O bond | -17.9 | -8.7 | 6.4
- NC(CS)CC=O + water (O) -> NC(CS)CC(O)O: hydration of the carbonyl group | -7.5 | 3.9 | -2.8
- NC(CS)CC=O + hydrogen cyanide (C#N) -> N#CC(O)CC(N)CS: addition of hydrogen cyanide to the carbonyl group | -14.0 | -2.1 | 1.6
- NC(CS)CC=O + methylamine (CN) -> CN=CCC(N)CS + water (O): imine formation with methylamine | -3.8 | -2.4 | 1.8